One bond to hydrogen stretched or pressed: calculated positions (Å) and forces (eV/Å, ±0.009); atoms in the order of the SMILES, hydrogens last

molecule                         bond    relaxed length (Å)  length (Å)  force on H, away from its neighbour (eV/Å)  energy above the relaxed shape (eV)
C#CC[C@H]1C(=O)NC(=O)[C@@H]1COC  C3–H15  1.089               1.308       -3.932                                      0.528
Cc1cccc(C(C)C)c1                 C9–H23  1.088               0.957       6.482                                       0.375
N#CC(N)(N)CCCl                   C6–H14  1.091               0.959       6.348                                       0.365

C#CC[C@H]1C(=O)NC(=O)[C@@H]1COC

{"atoms": ["C", "C", "C", "C", "C", "O", "N", "C", "O", "C", "C", "O", "C", "H", "H", "H", "H", "H", "H", "H", "H", "H", "H", "H"],
 "positions": [[3.155, 1.496, 1.638], [1.959, 1.423, 1.759], [0.504, 1.308, 1.839], [-0.112, 0.903, 0.499], [0.094, 1.989, -0.546], [-0.105, 3.169, -0.416], [0.547, 1.376, -1.699], [0.75, 0.014, -1.582], [1.112, -0.715, -2.469], [0.453, -0.369, -0.139], [-0.462, -1.572, -0.091], [-1.695, -1.198, -0.659], [-2.583, -2.291, -0.752], [4.21, 1.578, 1.547], [-0.005, 2.457, 2.202], [0.238, 0.574, 2.6], [-1.192, 0.804, 0.622], [0.715, 1.881, -2.554], [1.412, -0.632, 0.313], [-0.01, -2.392, -0.658], [-0.605, -1.903, 0.946], [-3.502, -1.923, -1.198], [-2.8, -2.703, 0.239], [-2.165, -3.082, -1.379]],
 "forces": [[0.144, 0.008, -0.017], [-0.333, 0.127, 0.064], [-1.201, 2.945, 0.889], [-0.092, 0.196, 0.124], [0.003, 0.039, -0.027], [-0.007, -0.009, -0.02], [-0.011, -0.028, 0.041], [0.003, 0.023, -0.041], [-0.005, -0.002, 0.027], [0.022, -0.003, 0.001], [0.011, -0.003, 0.028], [-0.005, 0.013, -0.01], [-0.001, -0.015, 0.012], [-0.017, -0.008, 0.003], [1.532, -3.45, -1.102], [-0.076, 0.17, 0.06], [0.019, -0.007, -0.004], [0.006, 0.007, -0.016], [0.009, -0.012, 0.006], [-0.005, 0.002, -0.002], [0.0, -0.003, -0.008], [0.009, -0.004, 0.005], [-0.002, 0.001, -0.014], [-0.004, 0.01, 0.0]]}

Cc1cccc(C(C)C)c1

{"atoms": ["C", "C", "C", "C", "C", "C", "C", "C", "C", "C", "H", "H", "H", "H", "H", "H", "H", "H", "H", "H", "H", "H", "H", "H"],
 "positions": [[1.282, 2.663, 1.88], [1.188, 1.406, 1.062], [2.331, 0.702, 0.696], [2.231, -0.444, -0.088], [0.99, -0.898, -0.513], [-0.173, -0.213, -0.156], [-1.533, -0.696, -0.602], [-1.658, -0.687, -2.123], [-1.842, -2.086, -0.047], [-0.052, 0.931, 0.63], [0.397, 2.795, 2.499], [1.37, 3.538, 1.236], [2.155, 2.643, 2.53], [3.302, 1.048, 1.026], [3.126, -0.985, -0.365], [0.928, -1.791, -1.121], [-2.27, 0.001, -0.197], [-1.448, 0.301, -2.529], [-0.954, -1.391, -2.571], [-2.663, -0.98, -2.427], [-1.15, -2.825, -0.453], [-2.854, -2.39, -0.32], [-1.767, -2.104, 0.907], [-0.95, 1.465, 0.92]],
 "forces": [[0.037, -0.006, 0.0], [-0.017, -0.004, 0.0], [0.008, -0.003, -0.005], [0.039, -0.012, 0.001], [-0.022, 0.023, 0.003], [0.014, -0.002, 0.015], [-0.004, -0.05, -0.101], [0.032, 0.011, -0.007], [-0.528, 0.071, -6.156], [-0.009, 0.001, 0.01], [-0.015, 0.007, 0.009], [-0.008, 0.003, 0.0], [-0.007, -0.001, -0.003], [-0.007, -0.003, -0.002], [-0.018, 0.013, 0.002], [-0.002, -0.013, -0.003], [-0.014, 0.013, 0.013], [0.0, 0.018, -0.018], [-0.015, 0.02, 0.006], [-0.012, -0.007, -0.004], [-0.011, 0.001, -0.107], [0.033, 0.003, -0.099], [0.51, -0.081, 6.462], [0.016, -0.002, -0.013]]}

N#CC(N)(N)CCCl

{"atoms": ["N", "C", "C", "N", "N", "C", "C", "Cl", "H", "H", "H", "H", "H", "H", "H", "H"],
 "positions": [[0.843, -0.779, 2.532], [0.712, -0.324, 1.477], [0.54, 0.33, 0.15], [1.398, -0.372, -0.783], [0.852, 1.754, 0.215], [-0.919, 0.195, -0.298], [-1.386, -1.244, -0.365], [-3.092, -1.299, -0.888], [1.414, 0.153, -1.649], [2.347, -0.418, -0.435], [0.207, 2.239, 0.826], [1.783, 1.892, 0.589], [-0.995, 0.663, -1.279], [-1.48, 0.688, 0.304], [-0.809, -1.815, -1.082], [-1.338, -1.73, 0.605]],
 "forces": [[0.001, -0.005, 0.008], [-0.001, 0.02, -0.024], [0.018, -0.074, -0.084], [0.034, -0.004, 0.032], [0.02, -0.014, 0.002], [3.54, -3.082, -3.807], [0.075, -0.051, -0.075], [-0.012, 0.015, -0.001], [-0.004, 0.002, -0.008], [0.007, -0.001, -0.01], [-0.006, 0.016, 0.017], [-0.026, 0.005, -0.004], [0.063, -0.061, -0.055], [-3.705, 3.258, 3.995], [0.0, -0.027, 0.003], [-0.005, 0.004, 0.011]]}